Computed conformers of O[C@@H]1CCC[C@H](C2CC2)C1 (gas phase, atoms numbered as in the SMILES, hydrogens last, ±0.4 kJ/mol)

conformer: shape | ΔE (kJ/mol)
1: H11-O1-C2-C3 177°; C5-C6-C7-C8 83°; O1 on C2 equatorial; C7 on C6 equatorial | 0.00
2: H11-O1-C2-C3 -57°; C5-C6-C7-C8 -150°; O1 on C2 equatorial; C7 on C6 equatorial | 6.81
3: H11-O1-C2-C3 -56°; C5-C6-C7-C8 -46°; O1 on C2 equatorial; C7 on C6 equatorial | 7.39
4: H11-O1-C2-C3 62°; C5-C6-C7-C8 -151°; O1 on C2 equatorial; C7 on C6 equatorial | 7.68
5: H11-O1-C2-C3 -57°; C5-C6-C7-C8 85° | 26.25